**Isomers, calculated (gas phase, 298.15 K)**

C12H10N2 (±1 kJ/mol):

isomer,enthalpy above the lowest of these (kJ/mol)
C(=C\c1ccncn1)/c1ccccc1,0
C(=C/c1ccncn1)/c1ccccc1,18

C12H20O3 (±3 kJ/mol):

isomer,enthalpy above the lowest of these (kJ/mol)
COC(=O)[C@@H]1CCC(=O)[C@@H](C(C)(C)C)C1,0
COC(=O)[C@@H]1C[C@H](C(C)(C)C)CCC1=O,5
CC(=O)CC[C@@H](C)OC(=O)CC1CCC1,71

C12H10F4O (±1.1 kJ/mol):

isomer,enthalpy above the lowest of these (kJ/mol)
C=C[C@@H](O/C=C\c1ccc(F)cc1)C(F)(F)F,0
C=C[C@@H](O/C=C/c1ccc(F)cc1)C(F)(F)F,3